Bond lengths and angles, calculated (gas phase, atoms numbered as in the SMILES, hydrogens last)

**C[Si](C)(C)c1cc(O)on1**

bond: length (Å)
C1-Si2: 1.857
Si2-C3: 1.865
Si2-C4: 1.865
Si2-C5: 1.881
C5:C6: 1.427
C6:C7: 1.355
C7-O8: 1.333
C7:O9: 1.331
O9:N10: 1.425
N10:C5: 1.314
C1-H11: 1.090
C1-H12: 1.090
C1-H13: 1.091
C3-H14: 1.090
C3-H15: 1.091
C3-H16: 1.091
C4-H17: 1.091
C4-H18: 1.091
C4-H19: 1.090
C6-H20: 1.073
O8-H21: 0.962

angle: value (degrees)
C1-Si2-C3: 111.7
C1-Si2-C4: 111.7
C1-Si2-C5: 108.4
C3-Si2-C4: 110.2
C3-Si2-C5: 107.3
C4-Si2-C5: 107.4
Si2-C5-C6: 129.3
Si2-C5-N10: 119.0
C6-C5-N10: 111.7
C5-C6-C7: 103.2
C6-C7-O8: 131.0
C6-C7-O9: 111.9
O8-C7-O9: 117.1
C7-O9-N10: 107.6

**C[Si](C)(C)c1cc(S(C)(=O)=O)on1**

bond: length (Å)
C1-Si2: 1.864
Si2-C3: 1.857
Si2-C4: 1.862
Si2-C5: 1.887
C5:C6: 1.432
C6:C7: 1.352
C7-S8: 1.761
S8-C9: 1.761
S8=O10: 1.429
S8=O11: 1.427
C7:O12: 1.339
O12:N13: 1.405
N13:C5: 1.314
C1-H14: 1.090
C1-H15: 1.091
C1-H16: 1.091
C3-H17: 1.091
C3-H18: 1.090
C3-H19: 1.090
C4-H20: 1.091
C4-H21: 1.091
C4-H22: 1.090
C6-H23: 1.075
C9-H24: 1.088
C9-H25: 1.086
C9-H26: 1.086

angle: value (degrees)
C1-Si2-C3: 111.9
C1-Si2-C4: 110.5
C1-Si2-C5: 107.2
C3-Si2-C4: 111.8
C3-Si2-C5: 107.8
C4-Si2-C5: 107.5
Si2-C5-C6: 130.1
Si2-C5-N13: 119.4
C6-C5-N13: 110.5
C5-C6-C7: 103.6
C6-C7-S8: 130.1
C6-C7-O12: 111.6
S8-C7-O12: 118.3
C7-S8-C9: 102.3

**C[Si](C)(C)c1cc([Si](C)(C)C)on1**

bond: length (Å)
C1-Si2: 1.858
Si2-C3: 1.866
Si2-C4: 1.866
Si2-C5: 1.877
C5:C6: 1.431
C6:C7: 1.361
C7-Si8: 1.875
Si8-C9: 1.863
Si8-C10: 1.862
Si8-C11: 1.862
C7:O12: 1.354
O12:N13: 1.402
N13:C5: 1.312
C1-H14: 1.090
C1-H15: 1.091
C1-H16: 1.090
C3-H17: 1.091
C3-H18: 1.091
C3-H19: 1.090
C4-H20: 1.091
C4-H21: 1.090
C4-H22: 1.091
C6-H23: 1.076
C9-H24: 1.091
C9-H25: 1.091
C9-H26: 1.090
C10-H27: 1.090
C10-H28: 1.090
C10-H29: 1.091
C11-H30: 1.090
C11-H31: 1.090
C11-H32: 1.091

angle: value (degrees)
C1-Si2-C3: 111.5
C1-Si2-C4: 111.4
C1-Si2-C5: 108.7
C3-Si2-C4: 109.9
C3-Si2-C5: 107.4
C4-Si2-C5: 107.8
Si2-C5-C6: 129.8
Si2-C5-N13: 119.9
C6-C5-N13: 110.3
C5-C6-C7: 105.4
C6-C7-Si8: 133.3
C6-C7-O12: 108.6
Si8-C7-O12: 118.1
C7-Si8-C9: 106.4

**Cc1cc(-c2ccc([N+](=O)[O-])cc2)no1**

bond: length (Å)
C1-C2: 1.482
C2:C3: 1.355
C3:C4: 1.425
C4-C5: 1.469
C5:C6: 1.399
C6:C7: 1.385
C7:C8: 1.388
C8-N9: 1.468
N9=O10: 1.222
N9-O11: 1.222
C8:C12: 1.385
C12:C13: 1.388
C4:N14: 1.313
N14:O15: 1.387
O15:C2: 1.346
C13:C5: 1.395
C1-H16: 1.088
C1-H17: 1.089
C1-H18: 1.086
C3-H19: 1.074
C6-H20: 1.080
C7-H21: 1.078
C12-H22: 1.078
C13-H23: 1.080

angle: value (degrees)
C1-C2-C3: 133.8
C1-C2-O15: 116.6
C3-C2-O15: 109.6
C2-C3-C4: 104.0
C3-C4-C5: 128.9
C3-C4-N14: 111.2
C5-C4-N14: 119.9
C4-C5-C6: 120.2
C4-C5-C13: 120.4
C6-C5-C13: 119.5
C5-C6-C7: 120.4
C6-C7-C8: 118.6
C7-C8-N9: 118.9
C7-C8-C12: 122.3

**Cc1cc(-c2ccncc2)no1**

bond: length (Å)
C1-C2: 1.482
C2:C3: 1.354
C3:C4: 1.424
C4-C5: 1.468
C5:C6: 1.392
C6:C7: 1.390
C7:N8: 1.334
N8:C9: 1.338
C9:C10: 1.387
C4:N11: 1.312
N11:O12: 1.387
O12:C2: 1.346
C10:C5: 1.394
C1-H13: 1.088
C1-H14: 1.086
C1-H15: 1.089
C3-H16: 1.074
C6-H17: 1.081
C7-H18: 1.082
C9-H19: 1.082
C10-H20: 1.080

angle: value (degrees)
C1-C2-C3: 133.9
C1-C2-O12: 116.5
C3-C2-O12: 109.6
C2-C3-C4: 104.0
C3-C4-C5: 128.7
C3-C4-N11: 111.2
C5-C4-N11: 120.0
C4-C5-C6: 121.1
C4-C5-C10: 121.2
C6-C5-C10: 117.7
C5-C6-C7: 119.0
C6-C7-N8: 123.9
C7-N8-C9: 116.6
N8-C9-C10: 124.1